**Calculated isomers (isolated molecules, 298.15 K)**

C7H14O2 (±0.4 kcal/mol)

isomer: enthalpy above the lowest of these (kcal/mol)
- C[C@@H](C(=O)O)C(C)(C)C: 0.0
- CCC(=O)[C@@H](O)C(C)C: 16.6
- CC(=O)C[C@@H](C)CCO: 19.5
- C[C@@H]1CCC[C@H](CO)O1: 21.7
- COCC[C@@H](C)C(C)=O: 30.6
- CC[C@@](O)(OC)C1CC1: 43.6

C10H14O2 (±0.2 kcal/mol)

- CC(=O)[C@@H]1C=CCC[C@H]1C(C)=O: 0.0
- CC(=O)[C@H]1C=CCC[C@H]1C(C)=O: 1.2

C8H12BN3O4S (±0.7 kcal/mol)

- CN(B(O)O)[C@@H]1CC[C@H](C(=O)O)c2nsnc21: 0.0
- N[C@@H]1[C@@H](/N=C/c2nc(B(O)O)co2)CS[C@H]1O: 45.4

C7H14ClNO2 (±0.2 kcal/mol)

- COCC/N=C(\CCCl)OC: 0.0
- COCC/N=C(/CCCl)OC: 4.4

C14H19NO2 (±0.3 kcal/mol)

- CC(=O)N[C@@H]1CCC[C@H](Cc2ccccc2)O1: 0.0
- CC(=O)N[C@@H]1CCC[C@@H](Cc2ccccc2)O1: 1.0

C5H9FO (±0.17 kcal/mol)

- CO/C(C)=C/CF: 0.0
- CO/C(C)=C\CF: 2.9

C17H27N3O3 (±0.3 kcal/mol)

- CO[C@@H]1[C@@H]2CCCCC[C@H]2[C@]2([C@@H](O)c3nnco3)CCNC[C@H]12: 0.0
- CO[C@@H]1[C@H]2CCCCC[C@@H]2[C@@]2([C@H](O)c3nnco3)CCNC[C@@H]12: 0.1
- CO[C@@H]1[C@@H]2CCCCC[C@@H]2[C@@]2([C@@H](O)c3nnco3)CCNC[C@@H]12: 0.6
- CO[C@@H]1[C@@H]2CCCCC[C@H]2[C@@]2([C@@H](O)c3nnco3)CCNC[C@H]12: 3.7

C10H14N4O2 (±0.3 kcal/mol)

- c1nnncc1O[C@@H]1N[C@H]1COC1CCC1: 0.0
- c1nnncc1O[C@@H]1N[C@@H]1COC1CCC1: 1.7